A relaxed molecule: computed positions (Å); atoms in no particular order

atom x y z
O1 1.113 -1.270 2.502
H2 -0.343 3.292 0.055
H3 1.145 2.407 -0.293
N4 -0.628 1.454 -0.873
H5 -0.657 -0.388 -1.763
H6 -1.425 -1.860 -0.295
H7 -1.382 -3.144 1.761
C8 0.116 2.305 0.045
C9 -0.663 -1.620 0.438
H10 2.503 -1.048 -0.780
H11 0.878 -0.405 0.782
C12 -0.674 -2.359 1.579
H13 3.344 -0.099 -2.123
N14 0.178 -0.642 0.091
C15 0.012 0.171 -1.103
C16 -2.002 1.302 -0.429
H17 1.293 1.119 -2.592
C18 1.326 0.371 -1.809
O19 0.160 -2.871 3.618
H20 -2.083 0.832 0.562
H21 -2.557 0.701 -1.148
H22 0.119 1.920 1.073
H23 -2.467 2.285 -0.374
N24 0.250 -2.158 2.626
C25 2.449 -0.294 -1.552

Bonds of each atom but hydrogen, with their lengths:
O1: N24 1.244
N4: C8 1.456, C15 1.452, C16 1.452
C8: H2 1.089, H3 1.088, N4 1.456, H22 1.098
C9: H6 1.084, C12 1.359, N14 1.336
C12: H7 1.073, C9 1.359, N24 1.411
N14: C9 1.336, H11 1.012, C15 1.454
C15: N4 1.452, H5 1.093, N14 1.454, C18 1.505
C16: N4 1.452, H20 1.100, H21 1.089, H23 1.089
C18: C15 1.505, H17 1.083, C25 1.330
O19: N24 1.225
N24: O1 1.244, C12 1.411, O19 1.225
C25: H10 1.080, H13 1.079, C18 1.330

Double bonds: O1=N24, C9=C12, C18=C25

SMILES: C=C[C@@H](N/C=C\[N+](=O)[O-])N(C)C

Atoms in the order of the SMILES: C25, C18, C15, N14, C9, C12, N24, O1, O19, N4, C16, C8